# Vibrations of CNC(=O)c1cnccc1COCN1CCCCCOC1, C15H23N3O3 (calculated, isolated molecules, harmonic)

Vibrational wavenumbers, cm⁻¹: 17, 33, 43, 66, 75, 88, 92, 111, 136, 141, 171, 183, 219, 229, 238, 245, 290, 298, 318, 327, 344, 373, 385, 417, 439, 477, 507, 526, 537, 567, 602, 647, 663, 704, 741, 750, 796, 801, 826, 850, 861, 883, 894, 908, 931, 954, 968, 1001, 1003, 1014, 1022, 1032, 1040, 1063, 1090, 1093, 1098, 1125, 1133, 1156, 1159, 1173, 1192, 1200, 1214, 1230, 1243, 1245, 1258, 1263, 1290, 1292, 1296, 1322, 1323, 1347, 1359, 1377, 1384, 1386, 1396, 1401, 1414, 1427, 1430, 1435, 1446, 1453, 1486, 1487, 1490, 1495, 1499, 1513, 1513, 1516, 1521, 1521, 1537, 1593, 1604, 1635, 1716, 3004, 3011, 3017, 3021, 3025, 3028, 3034, 3040, 3044, 3066, 3068, 3069, 3074, 3078, 3091, 3107, 3113, 3114, 3152, 3169, 3186, 3199, 3538
Zero-point energy: 998.1 kJ/mol
Entropy at 298.15 K (vibrations below 60 cm^-1 counted as 60): 612.0 J/(mol K)
Rotational constants (GHz): 0.530, 0.197, 0.165